## Bond lengths and angles of C[C@H](C[N+](=O)[O-])c1ccccc1, computed (isolated molecules, atoms numbered as in the SMILES, hydrogens last)

bond	length (Å)
C1-C2	1.526
C2-C3	1.527
C3-N4	1.493
N4=O5	1.221
N4-O6	1.222
C2-C7	1.511
C7:C8	1.393
C8:C9	1.391
C9:C10	1.389
C10:C11	1.391
C11:C12	1.390
C12:C7	1.396

angle	value (degrees)
C1-C2-C3	111.5
C1-C2-C7	112.6
C3-C2-C7	108.6
C2-C3-N4	109.8
C3-N4-O5	117.9
C3-N4-O6	116.8
O5-N4-O6	125.2
C2-C7-C8	120.2
C2-C7-C12	121.2
C8-C7-C12	118.7
C7-C8-C9	120.8
C8-C9-C10	120.1
C9-C10-C11	119.6
C10-C11-C12	120.2